Bond lengths and angles (calculated, isolated molecules, atoms numbered as in the SMILES, hydrogens last)

CN(C)[C@H]1CCC[C@@H](Cl)C1:

bond: length (Å)
C1-N2: 1.452
N2-C3: 1.451
N2-C4: 1.463
C4-C5: 1.524
C5-C6: 1.525
C6-C7: 1.527
C7-C8: 1.516
C8-Cl9: 1.799
C8-C10: 1.516
C10-C4: 1.537

angle: value (degrees)
C1-N2-C3: 110.1
C1-N2-C4: 114.4
C3-N2-C4: 112.3
N2-C4-C5: 111.6
N2-C4-C10: 114.8
C5-C4-C10: 110.0
C4-C5-C6: 110.8
C5-C6-C7: 111.3
C6-C7-C8: 109.8
C7-C8-Cl9: 109.9
C7-C8-C10: 111.6
Cl9-C8-C10: 109.7
C8-C10-C4: 110.3

CC[C@H]1CO[C@@H](ON=O)C1:

bond: length (Å)
C1-C2: 1.522
C2-C3: 1.519
C3-C4: 1.522
C4-O5: 1.427
O5-C6: 1.394
C6-O7: 1.434
O7-N8: 1.426
N8=O9: 1.170
C6-C10: 1.531
C10-C3: 1.537

angle: value (degrees)
C1-C2-C3: 112.8
C2-C3-C4: 114.0
C2-C3-C10: 114.5
C4-C3-C10: 101.3
C3-C4-O5: 104.4
C4-O5-C6: 107.1
O5-C6-O7: 110.6
O5-C6-C10: 107.5
O7-C6-C10: 107.1
C6-O7-N8: 108.8
O7-N8-O9: 110.8
C6-C10-C3: 104.2

CN(C)[C@H](N)n1nnnc1C(N)=O:

bond: length (Å)
C1-N2: 1.460
N2-C3: 1.458
N2-C4: 1.444
C4-N5: 1.418
C4-N6: 1.493
N6:N7: 1.341
N7:N8: 1.294
N8:N9: 1.349
N9:C10: 1.320
C10-C11: 1.492
C11-N12: 1.346
C11=O13: 1.217
C10:N6: 1.343

angle: value (degrees)
C1-N2-C3: 109.5
C1-N2-C4: 111.4
C3-N2-C4: 111.3
N2-C4-N5: 111.3
N2-C4-N6: 106.7
N5-C4-N6: 113.7
C4-N6-N7: 119.4
C4-N6-C10: 132.7
N7-N6-C10: 107.6
N6-N7-N8: 107.3
N7-N8-N9: 110.4
N8-N9-C10: 106.1
N9-C10-C11: 123.0
N9-C10-N6: 108.6